Computed isomers (isolated molecules, 298.15 K)

**C14H18O3 (±1.1 kJ/mol)**

{"isomer": "C[C@@H](C[C@@H]1CO1)OC(=O)CCc1ccccc1", "relative_enthalpy_kj_per_mol": 0.0}
{"isomer": "C[C@@H](C[C@H]1CO1)OC(=O)CCc1ccccc1", "relative_enthalpy_kj_per_mol": 1.6}

**C5H5FO (±1.4 kJ/mol)**

{"isomer": "O=C/C=C/C=C\\F", "relative_enthalpy_kj_per_mol": 0.0}
{"isomer": "O=C=C/C=C/CF", "relative_enthalpy_kj_per_mol": 16.5}
{"isomer": "C#CCC(=O)CF", "relative_enthalpy_kj_per_mol": 77.7}
{"isomer": "O=CCC#CCF", "relative_enthalpy_kj_per_mol": 91.6}
{"isomer": "C#C/C=C/OCF", "relative_enthalpy_kj_per_mol": 126.2}
{"isomer": "C#C[C@@H](O)/C=C/F", "relative_enthalpy_kj_per_mol": 138.1}

**C8H7BrN2S (±2 kJ/mol)**

{"isomer": "CSc1nc2ccc(Br)cc2[nH]1", "relative_enthalpy_kj_per_mol": 0.0}
{"isomer": "CSc1ccc2nc(Br)[nH]c2c1", "relative_enthalpy_kj_per_mol": 21.8}
{"isomer": "CNC#Cc1cnc(S)c(Br)c1", "relative_enthalpy_kj_per_mol": 242.6}

**C10H17NO2 (±1 kJ/mol)**

{"isomer": "CC(=O)[C@@H]1CCCN[C@H]2COC[C@H]21", "relative_enthalpy_kj_per_mol": 0.0}
{"isomer": "CC(=O)[C@@H]1CCCN[C@@H]2COC[C@@H]21", "relative_enthalpy_kj_per_mol": 6.7}
{"isomer": "CC(=O)[C@@H]1CCCN[C@@H]2COC[C@H]21", "relative_enthalpy_kj_per_mol": 12.0}
{"isomer": "CC(=O)[C@@H]1CCCN[C@H]2COC[C@@H]21", "relative_enthalpy_kj_per_mol": 14.1}

**C11H10N2O2S (±3 kJ/mol)**

{"isomer": "COC(=O)c1ncccc1Nc1cccs1", "relative_enthalpy_kj_per_mol": 0.0}
{"isomer": "O=S(=O)(Nc1ccccc1)c1cccnc1", "relative_enthalpy_kj_per_mol": 24.7}

**C17H34BNO3S (±1.4 kJ/mol)**

{"isomer": "CSC[C@@](C)([C@@H]1CCC[C@@](C)(C=O)NC[C@H]1B(O)O)C(C)(C)C", "relative_enthalpy_kj_per_mol": 0.0}
{"isomer": "CSC[C@@](C)([C@@H]1CCC[C@](C)(C=O)NC[C@@H]1B(O)O)C(C)(C)C", "relative_enthalpy_kj_per_mol": 3.2}
{"isomer": "CSC[C@@](C)([C@@H]1CCC[C@@](C)(C=O)NC[C@@H]1B(O)O)C(C)(C)C", "relative_enthalpy_kj_per_mol": 7.2}
{"isomer": "CSC[C@@](C)([C@@H]1CCC[C@](C)(C=O)NC[C@H]1B(O)O)C(C)(C)C", "relative_enthalpy_kj_per_mol": 13.8}

**C11H14N2O2 (±3 kJ/mol)**

{"isomer": "CC(=O)NCCc1cccc(C(N)=O)c1", "relative_enthalpy_kj_per_mol": 0.0}
{"isomer": "CC(=O)Nc1cccc(CCC(N)=O)c1", "relative_enthalpy_kj_per_mol": 4.7}
{"isomer": "CCc1cccc(NC(=O)CC(N)=O)c1", "relative_enthalpy_kj_per_mol": 6.9}
{"isomer": "CCCC(=O)Nc1cccc(C(N)=O)c1", "relative_enthalpy_kj_per_mol": 13.8}
{"isomer": "CC(=O)NCC(=O)Nc1cccc(C)c1", "relative_enthalpy_kj_per_mol": 21.1}
{"isomer": "CN(C)CC(=O)Nc1cccc(C=O)c1", "relative_enthalpy_kj_per_mol": 142.9}
{"isomer": "CN(C)c1cccc(NC(=O)CC=O)c1", "relative_enthalpy_kj_per_mol": 155.1}
{"isomer": "CN(C)c1cccc(/C=C/C[N+](=O)[O-])c1", "relative_enthalpy_kj_per_mol": 469.8}

**C10H18O2SSi (±3 kJ/mol)**

{"isomer": "C[Si](C)(C)C[C@@H](O)[C@H](O)c1cccs1", "relative_enthalpy_kj_per_mol": 0.0}
{"isomer": "C=C[C@@H](S/C=C\\CC(=O)O)[Si](C)(C)C", "relative_enthalpy_kj_per_mol": 37.4}
{"isomer": "C[Si](C)(C)[C@H]1C=C[C@H](S(C)(=O)=O)C=C1", "relative_enthalpy_kj_per_mol": 69.6}
{"isomer": "C=C[C@@H](OC(C)=O)S/C=C/[Si](C)(C)C", "relative_enthalpy_kj_per_mol": 69.6}
{"isomer": "C[Si](C)(C)COCOCc1cccs1", "relative_enthalpy_kj_per_mol": 92.2}